Calculated conformers (isolated molecules, atoms numbered as in the SMILES, hydrogens last, from a machine-learned potential, ±0.1 kcal/mol)

CN[C@@H]1C[C@H](N(C)c2nccnn2)C[C@@](F)(Cl)N1:

| conformer | shape | ΔE (kcal/mol) |
| --- | --- | --- |
| 1 | C1-N2-C3-C4 -69°; C4-C5-N6-C7 108°; C5-N6-C8-N9 169°; N2 on C3 equatorial; N6 on C5 equatorial; F16 on C15 equatorial; Cl17 on C15 axial | 0.00 |
| 2 | C1-N2-C3-C4 -69°; C4-C5-N6-C7 130°; C5-N6-C8-N9 -169°; N2 on C3 equatorial; N6 on C5 equatorial; F16 on C15 equatorial; Cl17 on C15 axial | 0.03 |
| 3 | C1-N2-C3-C4 -70°; C4-C5-N6-C7 107°; C5-N6-C8-N9 -14°; N2 on C3 equatorial; N6 on C5 equatorial; F16 on C15 equatorial; Cl17 on C15 axial | 0.31 |
| 4 | C1-N2-C3-C4 -69°; C4-C5-N6-C7 129°; C5-N6-C8-N9 13°; N2 on C3 equatorial; N6 on C5 equatorial; F16 on C15 equatorial; Cl17 on C15 axial | 0.40 |
| 5 | C1-N2-C3-C4 66°; C4-C5-N6-C7 124°; C5-N6-C8-N9 -171°; N2 on C3 equatorial; N6 on C5 equatorial; F16 on C15 equatorial; Cl17 on C15 axial | 1.14 |

CN[C@@H]1C[C@H](N(C)c2nccnn2)C[C@](F)(Cl)N1:

| conformer | shape | ΔE (kcal/mol) |
| --- | --- | --- |
| 1 | C1-N2-C3-C4 -174°; C4-C5-N6-C7 -60°; C5-N6-C8-N9 -171°; N2 on C3 equatorial; N6 on C5 equatorial; F16 on C15 axial; Cl17 on C15 equatorial | 0.00 |
| 2 | C1-N2-C3-C4 47°; C4-C5-N6-C7 -63°; C5-N6-C8-N9 -174°; N2 on C3 equatorial; N6 on C5 equatorial; F16 on C15 axial; Cl17 on C15 equatorial | 0.96 |
| 3 | C1-N2-C3-C4 47°; C4-C5-N6-C7 -58°; C5-N6-C8-N9 -171°; N2 on C3 equatorial; N6 on C5 equatorial; F16 on C15 axial; Cl17 on C15 equatorial | 0.98 |
| 4 | C1-N2-C3-C4 -68°; C4-C5-N6-C7 128°; C5-N6-C8-N9 -170°; N2 on C3 equatorial; N6 on C5 equatorial; F16 on C15 axial; Cl17 on C15 equatorial | 1.00 |
| 5 | C1-N2-C3-C4 -67°; C4-C5-N6-C7 115°; C5-N6-C8-N9 176°; N2 on C3 equatorial; N6 on C5 equatorial; F16 on C15 axial; Cl17 on C15 equatorial | 1.09 |

CN[C@@H]1C[C@@H](N(CCO)c2nc(S)c(C#N)o2)SCC[C@H]1N:

| conformer | shape | ΔE (kcal/mol) |
| --- | --- | --- |
| 1 | C1-N2-C3-C4 -61°; C4-C5-N6-C7 46°; C5-N6-C7-C8 60°; N6-C7-C8-O9 62°; C7-C8-O9-H35 -77° | 0.00 |
| 2 | C1-N2-C3-C4 -76°; C4-C5-N6-C7 67°; C5-N6-C7-C8 -125°; N6-C7-C8-O9 64°; C7-C8-O9-H35 -66°; hydrogen bond N2-H···N22 2.07 Å | 2.09 |
| 3 | C1-N2-C3-C4 -140°; C4-C5-N6-C7 53°; C5-N6-C7-C8 -119°; N6-C7-C8-O9 68°; C7-C8-O9-H35 -166° | 2.88 |
| 4 | C1-N2-C3-C4 -138°; C4-C5-N6-C7 -129°; C5-N6-C7-C8 -77°; N6-C7-C8-O9 -179°; C7-C8-O9-H35 -78° | 3.88 |
| 5 | C1-N2-C3-C4 -168°; C4-C5-N6-C7 38°; C5-N6-C7-C8 77°; N6-C7-C8-O9 -82°; C7-C8-O9-H35 165° | 3.92 |